## Computed vibrations (gas phase, harmonic)

### CC(=O)[C@@H]1CC[C@@H](N(C)[C@@]2(N)C[C@H]2CN)O1, C11H21N3O2

Frequencies (harmonic, cm-1): 24, 35, 59, 67, 91, 111, 139, 154, 172, 177, 220, 226, 254, 264, 295, 300, 325, 330, 348, 414, 453, 460, 475, 507, 555, 587, 653, 675, 728, 738, 774, 820, 841, 862, 875, 888, 910, 924, 943, 952, 966, 991, 1002, 1021, 1036, 1047, 1065, 1078, 1092, 1103, 1129, 1151, 1156, 1184, 1190, 1205, 1211, 1243, 1259, 1279, 1293, 1310, 1320, 1323, 1331, 1332, 1358, 1365, 1395, 1401, 1431, 1446, 1455, 1463, 1477, 1493, 1494, 1503, 1512, 1526, 1529, 1652, 1674, 1771, 3004, 3012, 3049, 3052, 3056, 3059, 3073, 3080, 3089, 3118, 3126, 3132, 3136, 3147, 3168, 3178, 3242, 3495, 3497, 3580, 3584
Zero-point energy: 204.1 kcal/mol
Entropy at 298.15 K (vibrations below 60 cm^-1 counted as 60): 554.8 J/(mol K)
Rotational constants (GHz): 1.187, 0.266, 0.252

### C=C[C@@H](Br)C[C@@H](F)C=C, C7H10BrF

Frequencies (harmonic, cm-1): 47, 66, 80, 99, 150, 216, 261, 275, 309, 317, 451, 476, 590, 628, 670, 761, 844, 911, 950, 953, 985, 1008, 1014, 1016, 1043, 1114, 1144, 1164, 1208, 1256, 1290, 1316, 1322, 1354, 1388, 1395, 1455, 1463, 1476, 1688, 1699, 3048, 3054, 3110, 3132, 3148, 3159, 3161, 3171, 3244, 3259
Zero-point energy: 96.3 kcal/mol
Entropy at 298.15 K (vibrations below 60 cm^-1 counted as 60): 433.9 J/(mol K)
Rotational constants (GHz): 1.806, 0.533, 0.450